Conformers, calculated (isolated molecules, atoms numbered as in the SMILES, hydrogens last, ±0.004 eV)

COC(=O)[C@@]12CCCC[C@@H]1CCSCC2

{"conformer": "1", "shape": "C1-O2-C3-O4 0°; O2-C3-C5-C6 34°; C3 on C5 axial; C15 on C5 equatorial; C11 on C10 axial", "delta_e_ev": 0.000}
{"conformer": "2", "shape": "C1-O2-C3-O4 0°; O2-C3-C5-C6 -166°; C3 on C5 axial; C15 on C5 equatorial; C11 on C10 axial", "delta_e_ev": 0.021}
{"conformer": "3", "shape": "C1-O2-C3-O4 0°; O2-C3-C5-C6 -156°; C3 on C5 axial; C15 on C5 equatorial; C11 on C10 axial", "delta_e_ev": 0.102}

COC(=O)[C@@]12CCCC[C@H]1CSCC2

{"conformer": "1", "shape": "C1-O2-C3-O4 0°; O2-C3-C5-C6 60°; C3 on C5 axial; C14 on C5 equatorial; C11 on C10 equatorial; C3 on C5 axial; C6 on C5 equatorial; C9 on C10 equatorial", "delta_e_ev": 0.000}
{"conformer": "2", "shape": "C1-O2-C3-O4 0°; O2-C3-C5-C6 -128°; C3 on C5 axial; C14 on C5 equatorial; C11 on C10 equatorial; C3 on C5 axial; C6 on C5 equatorial; C9 on C10 equatorial", "delta_e_ev": 0.059}

COC(=O)[C@@]12CCCC[C@@H]1NCS2

{"conformer": "1", "shape": "C1-O2-C3-O4 -2°; O2-C3-C5-C6 49°; C3 on C5 axial; S13 on C5 equatorial; N11 on C10 axial", "delta_e_ev": 0.000}
{"conformer": "2", "shape": "C1-O2-C3-O4 4°; O2-C3-C5-C6 -159°; C3 on C5 axial; S13 on C5 equatorial; N11 on C10 axial", "delta_e_ev": 0.021}
{"conformer": "3", "shape": "C1-O2-C3-O4 -2°; O2-C3-C5-C6 54°; C3 on C5 axial; S13 on C5 equatorial; N11 on C10 axial", "delta_e_ev": 0.113}
{"conformer": "4", "shape": "C1-O2-C3-O4 4°; O2-C3-C5-C6 -165°", "delta_e_ev": 0.113}

COC(=O)[C@@]12CCCC[C@H]1NCS2

{"conformer": "1", "shape": "C1-O2-C3-O4 -4°; O2-C3-C5-C6 40°; C3 on C5 axial; S13 on C5 equatorial; N11 on C10 equatorial; hydrogen bond N11-H···O4 2.19 Å", "delta_e_ev": 0.000}
{"conformer": "2", "shape": "C1-O2-C3-O4 3°; O2-C3-C5-C6 -157°; C3 on C5 axial; S13 on C5 equatorial; N11 on C10 equatorial", "delta_e_ev": 0.072}
{"conformer": "3", "shape": "C1-O2-C3-O4 -4°; O2-C3-C5-C6 38°; hydrogen bond N11-H···O4 2.24 Å", "delta_e_ev": 0.222}
{"conformer": "4", "shape": "C1-O2-C3-O4 2°; O2-C3-C5-C6 -155°", "delta_e_ev": 0.268}

COC(=O)[C@@]12CCCC[C@@H]1O2

{"conformer": "1", "shape": "C1-O2-C3-O4 0°; O2-C3-C5-C6 169°", "delta_e_ev": 0.000}
{"conformer": "2", "shape": "C1-O2-C3-O4 0°; O2-C3-C5-C6 -9°", "delta_e_ev": 0.025}
{"conformer": "3", "shape": "C1-O2-C3-O4 0°; O2-C3-C5-C6 -9°", "delta_e_ev": 0.196}
{"conformer": "4", "shape": "C1-O2-C3-O4 177°; O2-C3-C5-C6 95°", "delta_e_ev": 0.344}
{"conformer": "5", "shape": "C1-O2-C3-O4 -1°; O2-C3-C5-C6 83°", "delta_e_ev": 0.383}

COC(=O)[C@@]12CCCCC[C@]1(C)CC2

{"conformer": "1", "shape": "C1-O2-C3-O4 1°; O2-C3-C5-C6 87°", "delta_e_ev": 0.000}
{"conformer": "2", "shape": "C1-O2-C3-O4 1°; O2-C3-C5-C6 -40°", "delta_e_ev": 0.037}
{"conformer": "3", "shape": "C1-O2-C3-O4 2°; O2-C3-C5-C6 -63°", "delta_e_ev": 0.044}
{"conformer": "4", "shape": "C1-O2-C3-O4 -2°; O2-C3-C5-C6 156°", "delta_e_ev": 0.046}
{"conformer": "5", "shape": "C1-O2-C3-O4 1°; O2-C3-C5-C6 109°", "delta_e_ev": 0.072}